## Conformers, computed (isolated molecules, atoms numbered as in the SMILES, hydrogens last, ±0.4 kJ/mol)

### O=C(OC/C=C\c1cnc2ccncc2c1)C1CCCCCCC1

conformer: shape, energy above the lowest (kJ/mol)
- 1: O1-C2-O3-C4 1°; C2-O3-C4-C5 -145°; O3-C4-C5-C6 39°; C5-C6-C7-C8 39°; O1-C2-C17-C18 149°, 0.0
- 2: O1-C2-O3-C4 -5°; C2-O3-C4-C5 -78°; O3-C4-C5-C6 -10°; C5-C6-C7-C8 -57°; O1-C2-C17-C18 -108°, 1.8
- 3: O1-C2-O3-C4 -4°; C2-O3-C4-C5 -72°; O3-C4-C5-C6 -53°; C5-C6-C7-C8 165°; O1-C2-C17-C18 -146°, 2.3
- 4: O1-C2-O3-C4 -5°; C2-O3-C4-C5 -83°; O3-C4-C5-C6 136°; C5-C6-C7-C8 136°; O1-C2-C17-C18 113°, 3.5
- 5: O1-C2-O3-C4 0°; C2-O3-C4-C5 -174°; O3-C4-C5-C6 -27°; C5-C6-C7-C8 127°; O1-C2-C17-C18 128°, 10.3

### FC(F)[C@H]1C[C@H]1c1ccccc1

- 1: F1-C2-C4-C5 83°; C5-C6-C7-C8 143°, 0.0
- 2: F1-C2-C4-C5 -18°; C5-C6-C7-C8 -34°, 7.3

### C[Si](C)(C)CCCc1ccc(C(F)(F)F)cc1

- 1: C1-Si2-C5-C6 177°; Si2-C5-C6-C7 179°; C5-C6-C7-C8 -64°; C6-C7-C8-C9 -75°; C10-C11-C12-F13 -82°, 0.0
- 2: C1-Si2-C5-C6 59°; Si2-C5-C6-C7 180°; C5-C6-C7-C8 179°; C6-C7-C8-C9 -90°; C10-C11-C12-F13 -151°, 0.6
- 3: C1-Si2-C5-C6 162°; Si2-C5-C6-C7 72°; C5-C6-C7-C8 61°; C6-C7-C8-C9 -120°; C10-C11-C12-F13 148°, 4.6
- 4: C1-Si2-C5-C6 -158°; Si2-C5-C6-C7 -63°; C5-C6-C7-C8 -176°; C6-C7-C8-C9 -94°; C10-C11-C12-F13 -154°, 4.8
- 5: C1-Si2-C5-C6 180°; Si2-C5-C6-C7 -179°; C5-C6-C7-C8 176°; C6-C7-C8-C9 -167°; C10-C11-C12-F13 160°, 5.5

### CS(=O)(=O)c1ccc(CN)o1

- 1: C1-S2-C5-C6 -113°; C7-C8-C9-N10 -112°; C8-C9-N10-H19 -59°, 0.0
- 2: C1-S2-C5-C6 112°; C7-C8-C9-N10 -115°; C8-C9-N10-H19 56°, 1.3
- 3: C1-S2-C5-C6 113°; C7-C8-C9-N10 14°; C8-C9-N10-H19 -171°, 2.6